Calculated bond lengths and angles of C[Si](C)(C)NCn1nc(NN)nc1C(F)(F)F (gas phase, atoms numbered as in the SMILES, hydrogens last):

bond,length (Å)
C1-Si2,1.866
Si2-C3,1.862
Si2-C4,1.861
Si2-N5,1.743
N5-C6,1.424
C6-N7,1.472
N7:N8,1.362
N8:C9,1.326
C9-N10,1.374
N10-N11,1.411
C9:N12,1.359
N12:C13,1.318
C13-C14,1.498
C14-F15,1.318
C14-F16,1.344
C14-F17,1.339
C13:N7,1.338

angle,value (degrees)
C1-Si2-C3,108.9
C1-Si2-C4,110.0
C1-Si2-N5,112.6
C3-Si2-C4,112.2
C3-Si2-N5,106.1
C4-Si2-N5,107.0
Si2-N5-C6,125.2
N5-C6-N7,114.8
C6-N7-N8,119.7
C6-N7-C13,131.0
N8-N7-C13,108.7
N7-N8-C9,102.3
N8-C9-N10,122.9
N8-C9-N12,115.4